## Electron affinities of radicals (computed, gas phase, 298.15 K, ±0.4 kcal/mol)

radical: anion | electron affinity (kcal/mol)
- O=C=NC[S]: O=C=NC[S-] | 60.4